**Isomers (computed, gas phase, 298.15 K, ±0.016 eV)**

**C12H17ClN4O3S**

isomer                                                        enthalpy above the lowest of these (eV)
C[C@@]1(Cl)[C@H](C(=O)Nc2cc[nH]c2/C=N/O)[C@H](NO)C[C@@H]1S    0.135
C[C@@]1(Cl)[C@@H](S)C[C@@H](NO)[C@@H]1C(=O)Nc1cc[nH]c1/C=N\O  0.095
C[C@@]1(Cl)[C@H](C(=O)Nc2cc[nH]c2/C=N/O)[C@@H](NO)C[C@@H]1S   0.080
C[C@@]1(Cl)[C@H](C(=O)Nc2cc[nH]c2/C=N\O)[C@@H](NO)C[C@@H]1S   0.000

**C5H11NO2S2**

isomer                  enthalpy above the lowest of these (eV)
C[S@@](=O)CC(=S)OCCN    1.455
CSC/C=N/CS(C)(=O)=O     1.123
C[S@@](=O)CC(=O)SCCN    0.975
C[S@@](=O)CSC(=O)CCN    0.880
CN(CS)C(=O)C[S@@](C)=O  0.813
CN(C)C(=S)CS(C)(=O)=O   0.783
COC(=O)CSSCCN           0.108
NS(=O)(=O)C1CCSCC1      0.000